A distorted molecule, calculated positions (bohr) and forces (hartree/bohr, ±0.00018). Atoms in the order of the SMILES, hydrogens last

**N#C/C=C/c1cccs1**

Energy above the relaxed shape: 0.0097 hartree

atom x y z Fx Fy Fz
N1 -7.438 3.737 -3.171 0.0243 -0.0099 0.0022
C2 -5.545 2.639 -2.834 -0.0329 0.0099 -0.0003
C3 -3.402 1.092 -2.358 -0.0138 -0.0009 -0.0311
C4 -2.035 1.370 -0.312 0.0554 -0.0182 0.0311
C5 0.382 -0.062 0.261 -0.0517 0.0324 -0.0009
C6 1.795 0.180 2.377 0.0113 0.0091 0.0279
C7 3.899 -1.485 2.444 0.0027 -0.0029 -0.0035
C8 4.021 -2.991 0.370 -0.0226 0.0086 -0.0212
S9 1.497 -2.261 -1.665 0.0261 -0.0321 -0.0155
H10 -2.952 -0.232 -3.851 0.0024 -0.0011 0.0018
H11 -2.530 2.709 1.116 -0.0042 0.0075 0.0050
H12 1.380 1.502 3.899 -0.0005 -0.0032 -0.0057
H13 5.326 -1.609 3.874 0.0002 0.0039 0.0078
H14 5.383 -4.357 -0.239 0.0033 -0.0031 0.0024